Vibrations (computed, gas phase, harmonic):

**O[C@H](CC(F)F)[C@H](O)OC(F)(F)F, C5H7F5O3**

Frequencies (harmonic, cm-1): 22, 42, 49, 81, 90, 146, 180, 228, 272, 293, 344, 364, 419, 441, 512, 519, 527, 556, 574, 634, 667, 684, 747, 871, 897, 919, 1033, 1056, 1081, 1100, 1120, 1160, 1170, 1210, 1225, 1279, 1289, 1304, 1316, 1349, 1380, 1408, 1418, 1441, 1456, 1468, 1487, 3073, 3080, 3098, 3120, 3138, 3760, 3819
Zero-point energy: 3.776 eV
Entropy at 298.15 K (vibrations below 60 cm^-1 counted as 60): 477.0 J/(mol K)
Rotational constants (GHz): 1.382, 0.395, 0.362

**O[C@H](CC(F)F)[C@H](O)c1ccc(Cl)cc1, C10H11ClF2O2**

Frequencies (harmonic, cm-1): 33, 38, 44, 85, 102, 119, 166, 179, 260, 267, 295, 317, 328, 366, 397, 416, 444, 465, 488, 507, 556, 564, 614, 643, 717, 736, 842, 848, 855, 877, 965, 973, 988, 1033, 1038, 1073, 1098, 1108, 1120, 1124, 1148, 1161, 1195, 1216, 1230, 1250, 1300, 1307, 1322, 1327, 1355, 1380, 1404, 1417, 1431, 1441, 1465, 1474, 1531, 1622, 1647, 3010, 3025, 3063, 3120, 3140, 3176, 3193, 3213, 3214, 3813, 3845
Zero-point energy: 5.426 eV
Entropy at 298.15 K (vibrations below 60 cm^-1 counted as 60): 508.9 J/(mol K)
Rotational constants (GHz): 0.784, 0.258, 0.218

**O[C@H](CC(F)F)[C@H](O)c1ccc(F)cc1, C10H11F3O2**

Frequencies (harmonic, cm-1): 37, 38, 45, 91, 104, 126, 181, 195, 270, 283, 305, 331, 368, 405, 419, 428, 450, 472, 510, 548, 562, 577, 617, 647, 739, 805, 835, 853, 864, 880, 959, 972, 983, 1033, 1038, 1072, 1097, 1108, 1117, 1147, 1160, 1176, 1216, 1229, 1251, 1268, 1306, 1308, 1322, 1327, 1356, 1381, 1404, 1418, 1431, 1452, 1465, 1474, 1553, 1644, 1659, 3008, 3024, 3063, 3120, 3138, 3178, 3195, 3217, 3218, 3810, 3845
Zero-point energy: 5.463 eV
Entropy at 298.15 K (vibrations below 60 cm^-1 counted as 60): 498.8 J/(mol K)
Rotational constants (GHz): 0.837, 0.324, 0.269